Reaction enthalpies from bond strengths, calculated (gas phase, 298.15 K, bond dissociation enthalpies in kJ/mol, from a machine-learned potential, ±2 kJ/mol)

CCOCC(C)(C)C + chlorine, ClCl -> hydrogen chloride, Cl + CCOC(Cl)C(C)(C)C; broken H-C in CCOCC(C)(C)C 401, Cl-Cl in chlorine, ClCl 242; formed H-Cl in hydrogen chloride, Cl 431, C-Cl in CCOC(Cl)C(C)(C)C 356; ΔH 643 - 787 = -144 kJ/mol